Calculated reaction enthalpies from bond strengths (gas phase, 298.15 K, bond dissociation enthalpies in kcal/mol, ±0.5 kcal/mol)

C#CC1CCC(Br)C1 + ClCl (chlorine) -> ClC1CCC(Br)C1 + C#CCl (chloroacetylene)
Broken: C-C in C#CC1CCC(Br)C1 121.7, Cl-Cl in ClCl (chlorine) 57.8
Formed: C-Cl in ClC1CCC(Br)C1 82.0, C-Cl in C#CCl (chloroacetylene) 109.6
ΔH = 179.5 - 191.6 = -12.1 kcal/mol